Isomers (calculated, isolated molecules, 298.15 K):

**C9H11NO (±0.5 kcal/mol)**

isomer: enthalpy above the lowest of these (kcal/mol)
NC/C=C/c1cccc(O)c1: 25.5
Nc1cccc(/C=C/CO)c1: 24.5
CCC(=O)c1cccc(N)c1: 6.5
CNC(=O)c1cccc(C)c1: 0.0

**C6H7NO4 (±0.2 kcal/mol)**

C=C/C=C(\C(=O)CO)[N+](=O)[O-]: 0.5
C=C/C=C(/C(=O)CO)[N+](=O)[O-]: 0.0

**C18H22N2 (±0.3 kcal/mol)**

C[C@H](c1ccnc2ccccc12)[C@@H]1CC[C@H]2CCN[C@@H]21: 12.2
C[C@H](c1ccnc2ccccc12)[C@H]1CC[C@H]2CCN[C@@H]21: 10.8
C[C@H](c1ccnc2ccccc12)[C@H]1CC[C@@H]2CCN[C@@H]21: 0.2
C[C@H](c1ccnc2ccccc12)[C@H]1CC[C@H]2CCN[C@H]21: 0.0

**C13H16F3NO2S (±0.9 kcal/mol)**

CC(C)(C)CCCc1csc(OC#N)c1OC(F)(F)F: 38.0
OCCc1nc(OC(F)(F)F)ccc1SC1CCCC1: 0.0

**C6H10ClN (±0.18 kcal/mol)**

C=CC[N@]1C[C@H]1CCl: 0.0
C=CC[N@]1C[C@@H]1CCl: 0.0

**C5H8N6O7S2 (±0.3 kcal/mol)**

NS(=O)(=O)CS(=O)(=O)[C@H](/C=N\O)C(=O)Nc1nnno1: 3.0
NS(=O)(=O)CS(=O)(=O)[C@H](/C=N/O)C(=O)Nc1nnno1: 0.0